## Calculated effects of one substituent (isolated molecules, 298.15 K, ±0.5 kcal/mol)

### Bond dissociation enthalpy

substituent  molecule               product                       bond dissociation enthalpy (kcal/mol)
methyl       CCC(=O)N(C)CCOC        CCC(=O)[N]C + [CH2]COC        91.0
formyl       COCCN(C)C(=O)CC=O      [CH2]COC + C[N]C(=O)CC=O      92.4
acetoxy      COCCN(C)C(=O)COC(C)=O  [CH2]COC + C[N]C(=O)COC(C)=O  91.1
propargyl    C#CCCC(=O)N(C)CCOC     C#CCCC(=O)[N]C + [CH2]COC     91.2
H            COCCN(C)C(C)=O         [CH2]COC + C[N]C(C)=O         91.0

### Hydrogenation of the C=O bond with [H][H]

substituent  molecule                      product                      reaction enthalpy (kcal/mol)
amino        CC(=O)Nc1cccc(C(=O)CN)c1      CC(=O)Nc1cccc(C(O)CN)c1      -13.6
ethynyl      C#CCC(=O)c1cccc(NC(C)=O)c1    C#CCC(O)c1cccc(NC(C)=O)c1    -15.2
methyl       CCC(=O)c1cccc(NC(C)=O)c1      CCC(O)c1cccc(NC(C)=O)c1      -11.9
isopropyl    CC(=O)Nc1cccc(C(=O)CC(C)C)c1  CC(=O)Nc1cccc(C(O)CC(C)C)c1  -11.6
methylthio   CSCC(=O)c1cccc(NC(C)=O)c1     CSCC(O)c1cccc(NC(C)=O)c1     -13.4

### Proton affinity

substituent      molecule              product                   proton affinity (kcal/mol)
carboxy          CCc1ccc(C(=O)O)nn1    CCc1ccc(C(=O)O)n[nH+]1    217.0
vinyl            C=Cc1ccc(CC)nn1       C=Cc1ccc(CC)[nH+]n1       228.1
hydroxy          CCc1ccc(O)nn1         CCc1ccc(O)n[nH+]1         224.6
trifluoromethyl  CCc1ccc(C(F)(F)F)nn1  CCc1ccc(C(F)(F)F)n[nH+]1  216.6
dimethylamino    CCc1ccc(N(C)C)nn1     CCc1ccc(N(C)C)n[nH+]1     237.0